Calculated effects of one substituent (isolated molecules, 298.15 K, ±0.5 kcal/mol)

Bond dissociation enthalpy:

{"substituent": "methyl", "molecule": "CC(CO)CCC(=O)O", "product": "CC([CH]O)CCC(=O)O + [H]", "bond_dissociation_enthalpy_kcal_per_mol": 94.0}
{"substituent": "4-pyridyl", "molecule": "O=C(O)CCC(CO)c1ccncc1", "product": "O=C(O)CCC([CH]O)c1ccncc1 + [H]", "bond_dissociation_enthalpy_kcal_per_mol": 95.5}
{"substituent": "propargyl", "molecule": "C#CCC(CO)CCC(=O)O", "product": "C#CCC([CH]O)CCC(=O)O + [H]", "bond_dissociation_enthalpy_kcal_per_mol": 94.3}
{"substituent": "phenyl", "molecule": "O=C(O)CCC(CO)c1ccccc1", "product": "O=C(O)CCC([CH]O)c1ccccc1 + [H]", "bond_dissociation_enthalpy_kcal_per_mol": 95.1}
{"substituent": "phenoxy", "molecule": "O=C(O)CCC(CO)Oc1ccccc1", "product": "O=C(O)CCC([CH]O)Oc1ccccc1 + [H]", "bond_dissociation_enthalpy_kcal_per_mol": 95.6}
{"substituent": "cyano", "molecule": "N#CC(CO)CCC(=O)O", "product": "N#CC([CH]O)CCC(=O)O + [H]", "bond_dissociation_enthalpy_kcal_per_mol": 98.2}
{"substituent": "H", "molecule": "O=C(O)CCCCO", "product": "O=C(O)CCC[CH]O + [H]", "bond_dissociation_enthalpy_kcal_per_mol": 94.4}

{"substituent": "amino", "molecule": "CCCCCCN", "product": "[CH2]CCCC + [CH2]N", "bond_dissociation_enthalpy_kcal_per_mol": 81.5}
{"substituent": "ethyl", "molecule": "CCCCCCCC", "product": "[CH2]CC + [CH2]CCCC", "bond_dissociation_enthalpy_kcal_per_mol": 88.1}
{"substituent": "methylsulfonyloxy", "molecule": "CCCCCCOS(C)(=O)=O", "product": "[CH2]CCCC + [CH2]OS(C)(=O)=O", "bond_dissociation_enthalpy_kcal_per_mol": 90.8}
{"substituent": "hydroxy", "molecule": "CCCCCCO", "product": "[CH2]CCCC + [CH2]O", "bond_dissociation_enthalpy_kcal_per_mol": 86.1}
{"substituent": "phenyl", "molecule": "CCCCCCc1ccccc1", "product": "[CH2]CCCC + [CH2]c1ccccc1", "bond_dissociation_enthalpy_kcal_per_mol": 77.2}
{"substituent": "methyl", "molecule": "CCCCCCC", "product": "[CH2]C + [CH2]CCCC", "bond_dissociation_enthalpy_kcal_per_mol": 88.4}
{"substituent": "bromo", "molecule": "CCCCCCBr", "product": "[CH2]CCCC + [CH2]Br", "bond_dissociation_enthalpy_kcal_per_mol": 89.8}
{"substituent": "chloro", "molecule": "CCCCCCCl", "product": "[CH2]CCCC + [CH2]Cl", "bond_dissociation_enthalpy_kcal_per_mol": 88.6}
{"substituent": "H", "molecule": "hexane (CCCCCC)", "product": "[CH3] + [CH2]CCCC", "bond_dissociation_enthalpy_kcal_per_mol": 89.3}
{"substituent": "acetoxy", "molecule": "CCCCCCOC(C)=O", "product": "[CH2]CCCC + [CH2]OC(C)=O", "bond_dissociation_enthalpy_kcal_per_mol": 89.5}
{"substituent": "ethynyl", "molecule": "C#CCCCCCC", "product": "C#C[CH2] + [CH2]CCCC", "bond_dissociation_enthalpy_kcal_per_mol": 78.2}
{"substituent": "aminomethyl", "molecule": "CCCCCCCN", "product": "[CH2]CCCC + [CH2]CN", "bond_dissociation_enthalpy_kcal_per_mol": 89.0}
{"substituent": "cyano", "molecule": "CCCCCCC#N", "product": "[CH2]CCCC + [CH2]C#N", "bond_dissociation_enthalpy_kcal_per_mol": 83.6}
{"substituent": "formyl", "molecule": "CCCCCCC=O", "product": "[CH2]CCCC + [CH2]C=O", "bond_dissociation_enthalpy_kcal_per_mol": 82.0}
{"substituent": "methylsulfonyl", "molecule": "CCCCCCS(C)(=O)=O", "product": "[CH2]CCCC + [CH2]S(C)(=O)=O", "bond_dissociation_enthalpy_kcal_per_mol": 92.8}
{"substituent": "carbamoyl", "molecule": "CCCCCCC(N)=O", "product": "[CH2]CCCC + [CH2]C(N)=O", "bond_dissociation_enthalpy_kcal_per_mol": 85.8}
{"substituent": "methoxycarbonyl", "molecule": "CCCCCCC(=O)OC", "product": "[CH2]CCCC + [CH2]C(=O)OC", "bond_dissociation_enthalpy_kcal_per_mol": 85.8}
{"substituent": "methoxy", "molecule": "CCCCCCOC", "product": "[CH2]CCCC + [CH2]OC", "bond_dissociation_enthalpy_kcal_per_mol": 85.8}
{"substituent": "benzyl", "molecule": "CCCCCCCc1ccccc1", "product": "[CH2]CCCC + [CH2]Cc1ccccc1", "bond_dissociation_enthalpy_kcal_per_mol": 89.5}
{"substituent": "tert-butyl", "molecule": "CCCCCCC(C)(C)C", "product": "[CH2]CCCC + [CH2]C(C)(C)C", "bond_dissociation_enthalpy_kcal_per_mol": 88.6}

Deprotonation enthalpy:

{"substituent": "acetyl", "molecule": "CC(=O)C1CCNC(=O)C1", "product": "CC(=O)[C-]1CCNC(=O)C1", "deprotonation_enthalpy_kcal_per_mol": 358.8}
{"substituent": "methylsulfonyl", "molecule": "CS(=O)(=O)C1CCNC(=O)C1", "product": "CS(=O)(=O)[C-]1CCNC(=O)C1", "deprotonation_enthalpy_kcal_per_mol": 360.5}
{"substituent": "nitro", "molecule": "O=C1CC([N+](=O)[O-])CCN1", "product": "O=C1C[C-]([N+](=O)[O-])CCN1", "deprotonation_enthalpy_kcal_per_mol": 347.9}
{"substituent": "carbamoyl", "molecule": "NC(=O)C1CCNC(=O)C1", "product": "NC(=O)[C-]1CCNC(=O)C1", "deprotonation_enthalpy_kcal_per_mol": 366.2}
{"substituent": "methoxycarbonyl", "molecule": "COC(=O)C1CCNC(=O)C1", "product": "COC(=O)[C-]1CCNC(=O)C1", "deprotonation_enthalpy_kcal_per_mol": 362.4}
{"substituent": "carboxy", "molecule": "O=C1CC(C(=O)O)CCN1", "product": "O=C1C[C-](C(=O)O)CCN1", "deprotonation_enthalpy_kcal_per_mol": 359.1}
{"substituent": "formyl", "molecule": "O=CC1CCNC(=O)C1", "product": "O=C[C-]1CCNC(=O)C1", "deprotonation_enthalpy_kcal_per_mol": 354.2}
{"substituent": "cyano", "molecule": "N#CC1CCNC(=O)C1", "product": "N#C[C-]1CCNC(=O)C1", "deprotonation_enthalpy_kcal_per_mol": 364.5}